Conformers, computed (isolated molecules, atoms numbered as in the SMILES, hydrogens last, ±0.4 kJ/mol)

COC(=O)[C@H]1CCC[C@H](c2ccccc2)O1

conformer	shape	relative energy (kJ/mol)
1	C1-O2-C3-O4 0°; O2-C3-C5-C6 62°; C8-C9-C10-C11 -80°; C3 on C5 axial; C10 on C9 equatorial	0.00
2	C1-O2-C3-O4 -1°; O2-C3-C5-C6 -152°; C8-C9-C10-C11 -91°; C3 on C5 axial; C10 on C9 equatorial	0.66
3	C1-O2-C3-O4 -1°; O2-C3-C5-C6 50°; C8-C9-C10-C11 176°; C3 on C5 axial; C10 on C9 equatorial	3.59
4	C1-O2-C3-O4 -1°; O2-C3-C5-C6 -171°; C8-C9-C10-C11 -158°; C3 on C5 equatorial; C10 on C9 axial	6.43
5	C1-O2-C3-O4 0°; O2-C3-C5-C6 65°; C8-C9-C10-C11 20°; C3 on C5 equatorial; C10 on C9 axial	7.86

COC(=O)[C@H]1CCC[C@@H](c2ccccc2)O1

conformer	shape	relative energy (kJ/mol)
1	C1-O2-C3-O4 2°; O2-C3-C5-C6 75°; C8-C9-C10-C11 102°; C3 on C5 equatorial; C10 on C9 equatorial	0.00
2	C1-O2-C3-O4 1°; O2-C3-C5-C6 -101°; C8-C9-C10-C11 -79°; C3 on C5 equatorial; C10 on C9 equatorial	0.09
3	C1-O2-C3-O4 1°; O2-C3-C5-C6 -109°; C8-C9-C10-C11 -72°; C3 on C5 equatorial; C10 on C9 equatorial	0.28
4	C1-O2-C3-O4 -1°; O2-C3-C5-C6 -158°; C8-C9-C10-C11 100°; C3 on C5 equatorial; C10 on C9 equatorial	1.75

CC(=O)Nc1cc(-c2ccc(C)cc2)on1

conformer	shape	relative energy (kJ/mol)
1	C1-C2-N4-C5 179°; C2-N4-C5-C6 1°; C6-C7-C8-C9 0°	0.00
2	C1-C2-N4-C5 0°; C2-N4-C5-C6 180°; C6-C7-C8-C9 0°	12.74
3	C1-C2-N4-C5 1°; C2-N4-C5-C6 -1°; C6-C7-C8-C9 1°	15.72
4	C1-C2-N4-C5 -178°; C2-N4-C5-C6 180°; C6-C7-C8-C9 -1°	30.64